Conformers, calculated (gas phase, atoms numbered as in the SMILES, hydrogens last, from a machine-learned potential, ±0.004 eV)

**N#CC(=O)CC(=O)c1ccc(Cl)cc1**

conformer: shape, ΔE (eV)
1: C2-C3-C5-C6 71°; C3-C5-C6-O7 4°; C5-C6-C8-C9 179°, 0.000
2: C2-C3-C5-C6 63°; C3-C5-C6-O7 -107°; C5-C6-C8-C9 0°, 0.022
3: C2-C3-C5-C6 -66°; C3-C5-C6-O7 104°; C5-C6-C8-C9 2°, 0.022
4: C2-C3-C5-C6 180°; C3-C5-C6-O7 104°; C5-C6-C8-C9 -177°, 0.037

**N#CC(=O)CC(=O)c1ccc(N)cc1**

1: C2-C3-C5-C6 -70°; C3-C5-C6-O7 -5°; C5-C6-C8-C9 -179°; C10-C11-N12-H19 160°, 0.000
2: C2-C3-C5-C6 -70°; C3-C5-C6-O7 -5°; C5-C6-C8-C9 -179°; C10-C11-N12-H19 -160°, 0.001
3: C2-C3-C5-C6 62°; C3-C5-C6-O7 -107°; C5-C6-C8-C9 1°; C10-C11-N12-H19 -160°, 0.018
4: C2-C3-C5-C6 60°; C3-C5-C6-O7 -109°; C5-C6-C8-C9 4°; C10-C11-N12-H19 22°, 0.023

**N#CC(=O)CC(=O)c1cccs1**

1: C2-C3-C5-C6 71°; C3-C5-C6-O7 4°; C5-C6-C8-C9 -1°, 0.000
2: C2-C3-C5-C6 65°; C3-C5-C6-O7 -108°; C5-C6-C8-C9 0°, 0.007
3: C2-C3-C5-C6 -179°; C3-C5-C6-O7 -100°; C5-C6-C8-C9 -176°, 0.062
4: C2-C3-C5-C6 47°; C3-C5-C6-O7 -111°; C5-C6-C8-C9 -174°, 0.077

**N#CCC(=O)CC(=O)C1CC1**

1: C2-C3-C4-O5 154°; C3-C4-C6-C7 -57°; C4-C6-C7-O8 -5°; C6-C7-C9-C10 151°, 0.000
2: C2-C3-C4-O5 -154°; C3-C4-C6-C7 59°; C4-C6-C7-O8 3°; C6-C7-C9-C10 145°, 0.001
3: C2-C3-C4-O5 -7°; C3-C4-C6-C7 67°; C4-C6-C7-O8 -10°; C6-C7-C9-C10 -145°, 0.097
4: C2-C3-C4-O5 91°; C3-C4-C6-C7 46°; C4-C6-C7-O8 -83°; C6-C7-C9-C10 153°, 0.110